**Computed electron affinities of radicals (isolated molecules, 298.15 K, ±0.02 eV)**

radical                     anion                        electron affinity (eV)
N#C[CH]C(=O)CO[N+](=O)[O-]  N#C[CH-]C(=O)CO[N+](=O)[O-]  3.427